# Geometry of CC(=O)OCC(=N)OCCc1ccccc1, C12H15NO3 (calculated, gas phase, Å, at the energy minimum)

Rotational constants (GHz): 1.510, 0.180, 0.176

31
CC(=O)OCC(=N)OCCc1ccccc1 C12H15NO3
C 2.525 0.397 0.397
O -0.743 -1.365 0.960
C -3.028 -1.262 0.582
H -5.057 0.832 -2.103
H -5.719 1.967 -0.902
C -5.437 0.937 -1.089
C 4.213 0.519 -1.334
N -1.332 -0.549 -1.101
H -3.117 -0.803 1.563
C 0.636 -1.195 0.600
H 0.451 0.886 0.177
H 5.640 0.612 1.735
H -6.300 0.283 -0.990
H 2.102 0.381 -1.705
H 1.183 -1.862 1.263
C -4.378 0.529 -0.112
H -2.175 -0.372 -1.637
C 3.534 0.462 1.356
H 3.270 0.444 2.406
H 0.940 0.527 1.835
C 2.880 0.427 -0.953
O -4.034 -0.772 -0.296
C 1.082 0.246 0.792
C -1.646 -1.004 0.037
O -3.882 1.229 0.728
H 6.249 0.659 -0.663
H 4.472 0.543 -2.384
H -3.189 -2.334 0.662
C 4.870 0.557 0.978
C 5.212 0.584 -0.368
H 0.778 -1.507 -0.433